Calculated acidities (isolated molecules, 298.15 K, ±0.02 eV)

CC(=O)Nc1cncc(OC(C)=O)c1:

| ion formed | atom | deprotonation enthalpy (eV) |
| --- | --- | --- |
| CC(=O)[N-]c1cncc(OC(C)=O)c1 | N | 14.752 |
| [CH2-]C(=O)Oc1cncc(NC(C)=O)c1 | C | 15.368 |
| [CH2-]C(=O)Nc1cncc(OC(C)=O)c1 | C | 15.634 |

COC(=O)c1cocc1N:

| ion formed | atom | deprotonation enthalpy (eV) |
| --- | --- | --- |
| COC(=O)c1cocc1[NH-] | N | 16.046 |

CCCC=CC(=O)CC=O:

| ion formed | atom | deprotonation enthalpy (eV) |
| --- | --- | --- |
| CCCC=CC(=O)[CH-]C=O | C | 14.581 |